**Bond dissociation enthalpies of CN(C)CSCO (computed, gas phase, 298.15 K, machine-learned potential, ±1.8 kJ/mol)**

bond: radicals formed, bond dissociation enthalpy (kJ/mol)
O-H: CN(C)CSC[O] + [H], 443
C-H: [CH2]N(C)CSCO + [H], 398
C-H: CN(C)[CH]SCO + [H], 385
C-H: CN(C)CS[CH]O + [H], 378
C-O: [CH2]SCN(C)C + [OH], 377
C-N: [CH3] + C[N]CSCO, 332
C-N: C[N]C + [CH2]SCO, 320
C-S: CN(C)C[S] + [CH2]O, 308
C-S: [CH2]N(C)C + OC[S], 291